Reaction thermochemistry, calculated (gas phase, 298.15 K, ±0.7 kcal/mol)

reaction: type, heat of reaction (kcal/mol), Gibbs energy of reaction (kcal/mol)
- BrC1CCOOC1c1ccccc1 -> C1=CC(c2ccccc2)OOC1 + Br: reverse of the addition of hydrogen bromide to the C=C bond, 16.8, 5.5
- Clc1ccc(C2C=CCOO2)cc1 + Cl -> C1=CC(c2ccccc2)OOC1 + ClCl: reverse of the chlorination of the aromatic ring, 29.3, 28.9
- OC1COOC(c2ccccc2)C1 -> C1=CC(c2ccccc2)OOC1 + O: reverse of the addition of water to the C=C bond, 11.8, 0.1
- BrC1COOC(c2ccccc2)C1 -> C1=CC(c2ccccc2)OOC1 + Br: reverse of the addition of hydrogen bromide to the C=C bond, 17.6, 6.4
- O=[N+]([O-])c1cccc(C2C=CCOO2)c1 + O -> C1=CC(c2ccccc2)OOC1 + O[N+](=O)[O-]: reverse of the nitration of the aromatic ring with nitric acid, 30.2, 28.6
- ClC1CCOOC1c1ccccc1 -> C1=CC(c2ccccc2)OOC1 + Cl: reverse of the addition of hydrogen chloride to the C=C bond, 14.9, 3.6
- c1ccc(C2CCCOO2)cc1 -> C1=CC(c2ccccc2)OOC1 + [H][H]: reverse of the hydrogenation of the C=C bond, 30.0, 21.0
- ClC1COOC(c2ccccc2)C1 -> C1=CC(c2ccccc2)OOC1 + Cl: reverse of the addition of hydrogen chloride to the C=C bond, 16.6, 5.6